**Reaction enthalpies from bond strengths (computed, isolated molecules, 298.15 K, bond dissociation enthalpies in kJ/mol, ±2 kJ/mol)**

CCc1ccnc(F)n1 + ClCl → Fc1nccc(CCCl)n1 + Cl: ΔH -119 kJ/mol
  broken: C-H in CCc1ccnc(F)n1 427, Cl-Cl in ClCl 242
  formed: C-Cl in Fc1nccc(CCCl)n1 357, H-Cl in Cl 431